## Computed conformers (isolated molecules, atoms numbered as in the SMILES, hydrogens last, machine-learned potential, ±0.004 eV)

### C=CCC/C(=N/Cc1ccc(C#N)cc1)OC

conformer	shape	relative energy (eV)
1	C1-C2-C3-C4 -118°; C2-C3-C4-C5 -178°; C3-C4-C5-N6 -1°; C5-N6-C7-C8 -179°; N6-C7-C8-C9 -10°	0.000
2	C1-C2-C3-C4 -116°; C2-C3-C4-C5 -70°; C3-C4-C5-N6 -11°; C5-N6-C7-C8 -84°; N6-C7-C8-C9 -66°	0.020
3	C1-C2-C3-C4 1°; C2-C3-C4-C5 -75°; C3-C4-C5-N6 -10°; C5-N6-C7-C8 -168°; N6-C7-C8-C9 -163°	0.034

### C=CCC/C(=N\Cc1ccc(C#N)cc1)OC

conformer	shape	relative energy (eV)
1	C1-C2-C3-C4 -117°; C2-C3-C4-C5 -59°; C3-C4-C5-N6 123°; C5-N6-C7-C8 -82°; N6-C7-C8-C9 -41°	0.000
2	C1-C2-C3-C4 115°; C2-C3-C4-C5 60°; C3-C4-C5-N6 -106°; C5-N6-C7-C8 168°; N6-C7-C8-C9 8°	0.014
3	C1-C2-C3-C4 117°; C2-C3-C4-C5 62°; C3-C4-C5-N6 -105°; C5-N6-C7-C8 -85°; N6-C7-C8-C9 -37°	0.027
4	C1-C2-C3-C4 -110°; C2-C3-C4-C5 65°; C3-C4-C5-N6 -111°; C5-N6-C7-C8 -86°; N6-C7-C8-C9 153°	0.035
5	C1-C2-C3-C4 -5°; C2-C3-C4-C5 -67°; C3-C4-C5-N6 152°; C5-N6-C7-C8 -89°; N6-C7-C8-C9 -44°	0.037

### C=CCC/C(=N/Cc1ccc(Cl)cc1)OC

conformer	shape	relative energy (eV)
1	C1-C2-C3-C4 -114°; C2-C3-C4-C5 -70°; C3-C4-C5-N6 -8°; C5-N6-C7-C8 177°; N6-C7-C8-C9 177°	0.000
2	C1-C2-C3-C4 1°; C2-C3-C4-C5 -180°; C3-C4-C5-N6 1°; C5-N6-C7-C8 -177°; N6-C7-C8-C9 11°	0.012
3	C1-C2-C3-C4 -119°; C2-C3-C4-C5 -176°; C3-C4-C5-N6 2°; C5-N6-C7-C8 -79°; N6-C7-C8-C9 -60°	0.025
4	C1-C2-C3-C4 119°; C2-C3-C4-C5 179°; C3-C4-C5-N6 -96°; C5-N6-C7-C8 -83°; N6-C7-C8-C9 -62°	0.047

### C=CCC/N=C(\CB(O)O)OC

conformer	shape	relative energy (eV)
1	C1-C2-C3-C4 -111°; C2-C3-C4-N5 69°; C3-C4-N5-C6 -103°; N5-C6-C7-B8 -120°; C6-C7-B8-O9 -33°	0.000
2	C1-C2-C3-C4 -122°; C2-C3-C4-N5 -60°; C3-C4-N5-C6 -85°; N5-C6-C7-B8 113°; C6-C7-B8-O9 -143°	0.031
3	C1-C2-C3-C4 -118°; C2-C3-C4-N5 -176°; C3-C4-N5-C6 -86°; N5-C6-C7-B8 114°; C6-C7-B8-O9 -145°	0.122
4	C1-C2-C3-C4 -118°; C2-C3-C4-N5 -174°; C3-C4-N5-C6 -91°; N5-C6-C7-B8 -113°; C6-C7-B8-O9 -38°	0.134